# Geometry (calculated, gas phase, Å, at the energy minimum)

24
C9H12O2S
H 1.957 2.095 -1.459
H 1.837 -0.079 -2.776
C 1.313 -0.201 1.690
C -0.963 -0.409 0.936
S -0.304 -1.491 3.416
C 1.616 0.486 0.528
O -0.100 0.367 -3.384
C 1.196 0.788 -2.948
H -1.269 0.519 -2.014
C 0.659 0.751 -0.455
H -2.644 -0.931 3.245
H 0.263 2.341 -1.840
C 0.004 -0.645 1.905
H -2.310 -2.355 4.245
H -1.983 -0.745 1.046
C -0.636 0.272 -0.236
H 2.075 -0.380 2.436
H -0.013 -0.352 -4.011
H 1.649 1.419 -3.716
H -2.286 -2.502 2.479
H 2.625 0.853 0.382
O -1.648 0.471 -1.123
C 1.021 1.574 -1.663
C -2.061 -1.846 3.317

Structure: CSc1ccc(CCO)c(O)c1

41
C14H18F6O3
H -1.639 1.891 0.233
C 0.684 0.399 -0.516
H 2.319 -0.509 -1.762
F -0.434 1.418 -3.675
C -2.291 -1.258 1.495
C -0.115 -0.609 0.375
C 2.218 -1.279 0.365
F 0.522 3.335 -1.069
H -0.268 1.371 2.391
H 3.014 0.687 1.005
C 1.018 -1.127 1.285
H -2.559 0.623 -0.565
H -3.068 -0.923 2.182
H -2.196 -2.568 -1.569
C 1.293 2.747 -0.155
H -1.740 -2.066 1.979
H 4.126 -0.243 -0.099
C -0.524 -1.830 -0.515
C 0.472 0.835 -2.911
F 2.513 2.640 -0.671
C -0.983 0.560 2.504
C 3.122 -0.096 0.269
H -2.063 -0.794 -1.696
C 2.031 -0.277 -0.752
O -0.060 -2.921 -0.270
H -0.962 -1.842 -2.585
O 0.777 1.583 0.286
C -1.375 -0.071 1.159
F 1.360 3.552 0.897
O -0.069 0.711 -1.682
C -2.199 0.975 0.397
H -0.573 -0.179 3.191
H -3.074 1.221 1.001
H -2.788 -1.664 0.615
C -1.514 -1.725 -1.654
H 1.234 -0.401 2.064
F 0.762 -0.351 -3.461
H 2.586 -2.266 0.140
F 1.585 1.556 -2.940
H -1.884 0.966 2.964
H 0.743 -2.069 1.749

Structure: CC(=O)[C@@]1(C(C)(C)C)C[C@@H]2C[C@@H]2C1(OC(F)(F)F)OC(F)(F)F

15
C5H6N4
H -2.479 -0.084 2.486
N -1.500 -0.939 0.805
H 2.061 -0.910 -0.847
H 1.277 0.108 -2.061
N -0.946 1.062 1.563
C -0.492 -0.443 0.024
N 1.607 2.546 -0.321
C -1.740 -0.012 1.707
H -0.937 1.892 2.127
C -0.113 0.812 0.475
H 1.484 -1.611 -2.372
N -0.039 -1.162 -1.046
H -0.288 -2.134 -0.971
C 0.835 1.754 0.031
C 1.269 -0.877 -1.600

Structure: CNc1nc[nH]c1C#N

22
C6H10O4S2
O 0.304 0.538 -3.928
O 0.909 0.168 1.354
H 0.828 -1.171 -0.859
H -1.850 1.313 -2.244
H -1.810 -0.461 -2.485
C 1.991 -0.576 1.936
S 0.356 0.546 -2.450
C -1.544 0.188 -0.455
C -1.166 1.307 1.593
O -1.161 1.305 0.173
H -1.035 2.348 1.878
O -0.026 0.257 3.398
C -1.397 0.374 -1.927
H -2.108 0.928 1.981
H 1.911 -1.193 -2.282
S -2.052 -1.180 0.266
H 1.614 -1.495 2.377
C -0.047 0.503 2.222
H 0.251 -1.836 -2.426
H 2.483 0.016 2.702
C 0.883 -1.093 -1.943
H 2.670 -0.787 1.118

Structure: COC(=O)COC(=S)C[S@@](C)=O

28
C11H15NO
H 2.379 3.626 -1.451
C 2.319 -0.919 -1.461
O 2.144 -0.055 0.751
C -0.675 -1.513 0.843
H -1.511 -2.601 -0.755
H 0.104 1.168 1.284
C 0.489 0.751 -0.774
H 0.244 2.613 -1.923
C -0.823 -2.595 0.081
H -0.275 -3.504 0.282
C -0.484 0.962 0.388
C -1.418 -0.229 0.624
H -1.094 1.846 0.188
H -2.058 -0.350 -0.255
C 2.140 2.652 -1.049
C -2.316 0.087 1.831
C 1.695 -0.090 -0.374
H 1.628 -1.720 -1.729
C -3.363 -0.916 2.022
H -1.712 0.138 2.738
N -4.194 -1.711 2.147
H -2.793 1.059 1.701
H -0.028 0.231 -1.586
H 2.482 -0.311 -2.351
H 3.256 -1.344 -1.116
C 0.964 2.083 -1.308
H 0.017 -1.531 1.679
H 2.884 2.174 -0.427

Structure: C=C[C@@H](CC#N)C[C@@H](C=C)C(C)=O

24
C9H12O2S
C 0.198 1.137 0.725
H -0.314 3.149 1.281
C 1.431 0.332 0.345
C -0.878 0.975 -0.364
C -2.075 -2.783 -0.380
H 2.542 -1.465 0.647
H 1.799 -0.782 2.118
H -1.061 -3.403 -2.178
S -2.245 -1.322 0.501
C 0.563 2.611 0.920
C -1.251 -0.453 -0.606
H 1.342 2.691 1.687
C 1.665 -0.970 1.051
H -0.195 0.750 1.670
O 0.963 3.243 -0.274
H -1.751 1.563 -0.075
H -2.575 -3.677 -0.049
O 2.194 0.745 -0.510
H 0.784 -1.605 0.944
H -0.172 -0.929 -2.405
C -0.816 -1.275 -1.609
H 1.640 2.676 -0.664
C -1.289 -2.611 -1.482
H -0.496 1.401 -1.291

Structure: CC(=O)[C@@H](CO)Cc1cccs1